Binding of pairs of molecules, calculated (isolated molecules, best geometry found, against the relaxed molecules far apart, machine-learned potential, ±0.1 kcal/mol):

pair: binding energy (kcal/mol)
CC[C@@H](Br)C#N with Br (hydrogen bromide): 4.2
NC(=O)[C@@H](F)Cl with FC(F)F (fluoroform): 5.6
C[C@@H](CO)CCl with CSC (dimethyl sulfide): 6.3
C=C[C@@H]([SiH3])C=O with O=c1cccc[nH]1 (2-pyridone): 12.1